## Reaction energies (computed, isolated molecules, 298.15 K, machine-learned potential, ±2 kJ/mol)

reaction                                                                           ΔH (kJ/mol)  Gibbs energy of reaction (kJ/mol)
C=[N+]=[N-] (diazomethane) + O (water) = CO (methanol) + N#N (nitrogen)            -228         -228
O=CC=CC=CO + [H][H] (hydrogen) = OC=CC=CCO                                         -50          -16
C=CC1CCOC1 + O (water) = OCCC1CCOC1                                                -41          12
C=CCC(C=O)CSC + [H][H] (hydrogen) = C=CCC(CO)CSC                                   -79          -39
CN(C)CC(O)CF + C (methane) = CCF + CN(C)CCO                                        22           14
CC(S)CCCN + ClCl (chlorine) = CC(S)CC(Cl)CN + Cl (hydrogen chloride)               -136         -132
OB(O)n1cccc1 + O[N+](=O)[O-] (nitric acid) = O=[N+]([O-])c1cccn1B(O)O + O (water)  -129         -120
CC(=O)CCC(C)F + C (methane) = CC=O (acetaldehyde) + CCCC(C)F                       45           37